## Reaction enthalpies from bond strengths (calculated, isolated molecules, 298.15 K, bond dissociation enthalpies in kJ/mol, ±2 kJ/mol)

COCCC(C)C=O + chloromethane (CCl) → methane (C) + COCCC(C)(Cl)C=O: ΔH -30.0 kJ/mol
  broken: H-C in COCCC(C)C=O 359.7, C-Cl in chloromethane (CCl) 349.7
  formed: H-C in methane (C) 438.0, C-Cl in COCCC(C)(Cl)C=O 301.4

COc1ccc(CC(C=O)C(C)(C)C)cc1 + methane (C) → dimethyl ether (COC) + CC(C)(C)C(C=O)Cc1ccccc1: ΔH 41.9 kJ/mol
  broken: O-C in COc1ccc(CC(C=O)C(C)(C)C)cc1 425.5, C-H in methane (C) 438.0
  formed: O-C in dimethyl ether (COC) 349.5, C-H in CC(C)(C)C(C=O)Cc1ccccc1 472.1